## Electron affinities of radicals, computed (isolated molecules, 298.15 K, machine-learned potential, ±0.02 eV)

radical: anion; electron affinity (eV)
CCOC(=O)[C](N)CN: CCOC(=O)[C-](N)CN; 1.041
CCOC(=O)C([NH])CN: CCOC(=O)C([NH-])CN; 1.402
CCOC(=O)C(N)C[NH]: CCOC(=O)C(N)C[NH-]; 1.315
C=C(C([O])=O)C1CO1: C=C(C(=O)[O-])C1CO1; 3.708
[NH]Cc1cncc(S)c1: [NH-]Cc1cncc(S)c1; 1.303
NCc1cncc([S])c1: NCc1cncc([S-])c1; 2.679
[CH2]C(=O)CC1CCN=N1: [CH2-]C(=O)CC1CCN=N1; 2.187
CC(=O)[CH]C1CCN=N1: CC(=O)[CH-]C1CCN=N1; 2.122
[C]#Cc1coc(S)n1: [C-]#Cc1coc(S)n1; 3.313
C#Cc1coc([S])n1: C#Cc1coc([S-])n1; 2.956
CCCC([O])CBr: CCCC([O-])CBr; 2.572
C=CC[N]C=CO: C=CC[N-]C=CO; 0.982
C=CCNC=C[O]: C=CCNC=C[O-]; 1.214
NC(C[S])CCl: NC(C[S-])CCl; 2.431